# Computed reaction enthalpies from bond strengths (isolated molecules, 298.15 K, bond dissociation enthalpies in kJ/mol, machine-learned potential, ±2 kJ/mol)

NC(=O)c1cc(O)cc(N)n1 + N (ammonia) → NN (hydrazine) + NC(=O)c1cc(O)ccn1
Broken: N-C in NC(=O)c1cc(O)cc(N)n1 444, N-H in N (ammonia) 449
Formed: N-N in NN (hydrazine) 274, C-H in NC(=O)c1cc(O)ccn1 454
ΔH = 893 - 728 = 165 kJ/mol

NCc1cc(C(F)(F)F)cc(S)n1 + ClCl (chlorine) → NCCl + FC(F)(F)c1cc(S)nc(Cl)c1
Broken: C-C in NCc1cc(C(F)(F)F)cc(S)n1 393, Cl-Cl in ClCl (chlorine) 242
Formed: C-Cl in NCCl 343, C-Cl in FC(F)(F)c1cc(S)nc(Cl)c1 389
ΔH = 635 - 732 = -97 kJ/mol